## Geometry (computed, isolated molecules, Å, at the energy minimum)

### NCOC(=O)[C@H](N)Cl, C3H7ClN2O2

15
NCOC(=O)[C@H](N)Cl
H -3.1484 -1.6879 -0.9527
H -2.6201 -0.2410 -1.5835
O -0.6203 0.9945 -1.1911
H 1.2415 1.8990 0.3159
C 1.6976 0.9333 0.1203
H 3.2326 -0.1849 0.8119
O 0.6575 -0.0843 0.3160
H 2.0084 0.8816 -0.9188
N -2.3444 -1.1184 -1.1642
H -1.0841 -1.8357 0.3162
C -0.4491 0.1113 -0.3905
C -1.5151 -0.9140 -0.0550
H 2.5194 0.7550 1.9562
N 2.7875 0.7033 0.9852
Cl -2.3631 -0.2117 1.4341

Rotational constants (GHz): 2.935, 0.953, 0.809

### NC(=O)c1cncc(O)c1, C6H6N2O2

16
NC(=O)c1cncc(O)c1
H 0.0635 -3.3672 -0.0299
O -2.1848 -2.3013 0.5835
H 2.1980 2.0223 0.0892
H -2.9116 -1.7045 0.7753
C 0.0792 -2.2856 -0.0568
H -1.9194 0.4123 0.4462
H 2.1819 0.0804 -0.7462
C 0.1438 0.4307 -0.1192
O -0.8850 2.5637 -0.1721
C -1.0824 -1.5770 0.2586
N 1.2182 -1.6952 -0.4006
N 1.3734 2.5247 -0.1784
C 0.1514 1.9265 -0.1515
H 1.3806 3.5249 -0.0913
C -1.0516 -0.1955 0.2236
C 1.2448 -0.3591 -0.4304

Rotational constants (GHz): 2.732, 0.958, 0.715

### CC[C@H](O)[C@H](O)c1ccc([N+](=O)[O-])cc1, C10H13NO4

28
CC[C@H](O)[C@H](O)c1ccc([N+](=O)[O-])cc1
H -0.9426 1.4129 3.2715
C 0.5526 2.6330 0.4790
O -1.0930 0.1358 -2.3476
C 0.0760 1.7180 -0.4505
N 0.6783 3.4555 2.7916
C -0.6662 1.4770 2.2313
C 1.6528 -2.9480 -0.8284
C 0.9677 -1.6104 -1.0659
H 2.7260 -2.8671 -0.9910
C -0.5328 -1.6932 -0.8716
H -0.7504 -2.0888 0.1265
O 0.3183 3.3177 3.9516
H -1.1854 -0.6307 -2.9233
C -0.7652 0.6817 -0.0517
C -1.2550 -0.3462 -1.0330
H 1.3623 -0.8602 -0.3796
C 0.1757 2.4926 1.8047
H 0.3470 1.8040 -1.4913
O 1.4270 4.3357 2.3946
H 1.1654 -1.2535 -2.0774
H -1.9171 -2.8676 -1.6152
O -1.0378 -2.5808 -1.8716
H -1.8068 -0.2156 1.6007
H 1.4957 -3.2865 0.1964
H 1.2612 -3.7085 -1.4999
C -1.1362 0.5749 1.2891
H 1.2033 3.4442 0.1936
H -2.3206 -0.5260 -0.8324

Rotational constants (GHz): 1.338, 0.272, 0.264

### CC[C@H](O)[C@@H](O)c1ccc([N+](=O)[O-])cc1, C10H13NO4

28
CC[C@H](O)[C@@H](O)c1ccc([N+](=O)[O-])cc1
H 3.4705 0.1835 -2.5132
H -1.4014 -2.0913 2.5982
H 1.6373 0.7151 -0.1211
C 1.8192 0.6316 -1.1936
C -1.3151 -1.1817 2.0253
C -1.3697 1.2464 1.9771
H 3.4991 -0.7164 -0.9983
H 1.6044 1.6061 -1.6394
O -1.3494 -1.0342 -2.2102
N -1.7369 0.0670 4.1006
H -2.2803 -0.8047 -2.1841
H 1.0379 -1.3650 -1.3211
H -1.5007 2.1747 2.5100
H 3.9442 0.9886 -1.0144
C -1.1072 1.2123 0.6137
C -0.6090 -0.0297 -1.5196
O -1.9047 1.1569 4.6273
C 3.2707 0.2508 -1.4468
H 0.3738 -0.9813 -3.5401
H -1.0269 2.1399 0.0625
C -0.9429 -0.0014 -0.0516
H -0.8029 0.9522 -1.9630
C -1.0559 -1.1957 0.6625
C -1.4643 0.0436 2.6577
C 0.8553 -0.3813 -1.7762
H -0.9487 -2.1369 0.1423
O -1.7775 -1.0047 4.6861
O 1.0811 -0.4443 -3.1707

Rotational constants (GHz): 1.274, 0.277, 0.258

### CC[C@H](N)c1ccc(N)cc1, C9H14N2

25
CC[C@H](N)c1ccc(N)cc1
H 2.6203 1.8239 -3.2966
H -2.9503 0.1056 1.4306
H -1.2964 -0.7645 3.1151
C -0.5759 -0.4337 -1.2294
H -0.1140 0.4113 2.5691
H 0.1722 -2.5348 2.5713
C 1.8311 0.9090 -1.0158
H -1.5178 -0.9599 -1.3251
H -1.3371 -1.7533 0.8370
C -0.0723 0.2590 -2.3250
C -0.4697 -1.1748 1.1843
C 1.1384 0.9426 -2.2290
H -2.4310 1.3713 2.5405
H 2.7747 1.4326 -0.9270
H 1.3069 1.3739 -4.2039
N 1.6220 1.6963 -3.3039
H 1.8742 0.1855 0.9986
C -2.0937 0.6994 1.7528
C -0.9642 -0.1916 2.2445
C 0.1038 -0.4646 -0.0162
C 1.3198 0.2152 0.0704
N 0.5614 -2.0217 1.7903
H -0.6218 0.2708 -3.2578
H -1.7716 1.3053 0.9068
H 0.8910 -2.7029 1.1185

Rotational constants (GHz): 2.175, 0.640, 0.590